## Computed geometry and vibrations of C1C[C@H]2CN[C@H](O[C@@H]3CCOC3)C[C@@H]2CCN1, C13H24N2O2 (isolated molecules, Å, at the energy minimum)

Vibrational wavenumbers, cm⁻¹: 33, 39, 50, 78, 111, 114, 168, 174, 202, 235, 259, 274, 323, 337, 362, 388, 411, 421, 473, 490, 526, 573, 582, 614, 667, 717, 768, 771, 812, 846, 859, 872, 888, 912, 922, 930, 933, 938, 967, 991, 1001, 1012, 1019, 1056, 1079, 1081, 1092, 1108, 1122, 1128, 1132, 1141, 1156, 1168, 1174, 1198, 1202, 1207, 1240, 1246, 1259, 1262, 1280, 1285, 1294, 1321, 1322, 1336, 1338, 1347, 1354, 1363, 1367, 1376, 1377, 1388, 1396, 1404, 1407, 1408, 1411, 1422, 1474, 1478, 1480, 1486, 1492, 1497, 1501, 1511, 1513, 1516, 1531, 2967, 2972, 2982, 2997, 3010, 3016, 3021, 3026, 3029, 3030, 3034, 3048, 3050, 3068, 3074, 3076, 3078, 3079, 3081, 3095, 3113, 3140, 3482, 3542
Zero-point energy: 980 kJ/mol
Entropy at 298.15 K (vibrations below 60 cm^-1 counted as 60): 526.4 J/(mol K)
Rotational constants (GHz): 1.345, 0.191, 0.178

41
C1C[C@H]2CN[C@H](O[C@@H]3CCOC3)C[C@@H]2CCN1 C13H24N2O2
C 1.26 0.22 4.26
C -0.60 0.07 -0.88
C 0.38 0.89 3.21
H 1.50 -0.20 -1.21
H -3.50 -0.83 -4.13
H 0.71 -1.50 -0.32
H 2.19 -1.45 3.56
H -0.56 1.15 -1.07
H 1.29 1.31 0.72
N 2.44 -0.49 3.78
C 0.76 -0.41 -0.43
O -1.28 0.53 -4.95
H 0.66 -0.50 4.82
H 2.51 -1.41 1.26
H 3.11 1.18 2.75
O -0.94 -0.62 -2.06
H 0.02 -1.00 2.22
H 0.83 1.84 2.90
N -1.63 -0.14 0.12
C 1.18 0.23 0.89
H -1.24 1.58 1.21
H -0.56 1.16 3.70
H -2.50 -2.08 -3.36
C -2.03 -0.05 -2.77
C -2.50 -1.08 -3.78
H 1.58 0.98 4.98
H -2.34 1.85 -3.79
C -1.49 -0.88 -4.90
H -0.67 1.57 -3.27
C 3.12 0.10 2.64
H -2.80 0.25 -2.06
H 3.27 -0.03 0.50
H -1.84 -1.20 -5.87
C -1.57 1.09 -3.67
C 2.56 -0.32 1.28
H -1.72 -1.14 0.26
H -2.05 0.32 2.11
C -1.26 0.50 1.38
C 0.09 0.07 1.96
H -0.55 -1.39 -4.67
H 4.17 -0.20 2.67